Geometry and vibrations (computed, gas phase, Å, at the energy minimum)

O=C(Nc1ncc2nccnc2n1)NC1CCCCC1, C13H16N6O:

Harmonic vibrations (cm^-1): 20, 31, 51, 70, 73, 123, 153, 179, 202, 234, 247, 292, 318, 360, 388, 409, 425, 465, 475, 483, 495, 543, 578, 592, 624, 631, 648, 661, 705, 767, 776, 794, 797, 823, 831, 846, 858, 882, 882, 890, 944, 962, 972, 990, 997, 1020, 1043, 1052, 1056, 1070, 1097, 1102, 1133, 1179, 1182, 1195, 1225, 1254, 1277, 1285, 1296, 1307, 1328, 1352, 1360, 1372, 1380, 1386, 1388, 1391, 1395, 1412, 1425, 1483, 1485, 1489, 1496, 1501, 1506, 1514, 1547, 1589, 1603, 1611, 1660, 1775, 3013, 3021, 3024, 3028, 3034, 3074, 3076, 3080, 3085, 3086, 3091, 3171, 3175, 3192, 3498, 3632
Zero-point energy: 777.5 kJ/mol
Entropy at 298.15 K (vibrations below 60 cm^-1 counted as 60): 538.6 J/(mol K)
Rotational constants (GHz): 0.566, 0.225, 0.173

36
O=C(Nc1ncc2nccnc2n1)NC1CCCCC1 C13H16N6O
O -3.483 0.010 1.241
C -2.332 -0.289 0.979
N -2.018 -1.662 0.838
C -0.857 -2.293 0.514
N -0.986 -3.663 0.501
C 0.087 -4.339 0.210
C 1.327 -3.712 -0.086
N 2.419 -4.454 -0.379
C 3.506 -3.765 -0.642
C 3.524 -2.349 -0.621
N 2.473 -1.614 -0.335
C 1.342 -2.308 -0.056
N 0.231 -1.600 0.251
N -1.311 0.566 0.824
C -1.518 2.005 0.893
C -2.047 2.551 -0.435
C -1.010 2.427 -1.547
C 0.296 3.115 -1.161
C 0.841 2.558 0.151
C -0.197 2.673 1.266
H -2.807 -2.266 1.003
H 0.026 -5.421 0.193
H 4.406 -4.317 -0.881
H 4.443 -1.823 -0.850
H -0.418 0.174 0.555
H -2.260 2.180 1.671
H -2.303 3.605 -0.290
H -2.967 2.026 -0.691
H -0.816 1.369 -1.745
H -1.405 2.852 -2.471
H 0.115 4.188 -1.046
H 1.035 3.000 -1.955
H 1.749 3.089 0.442
H 1.134 1.513 0.009
H -0.399 3.730 1.456
H 0.180 2.243 2.195

C/C=N/CC(C)(C)C, C7H15N:

Harmonic vibrations (cm^-1): 67, 74, 146, 198, 214, 261, 270, 283, 298, 326, 356, 387, 414, 500, 582, 762, 868, 914, 942, 951, 954, 959, 964, 1050, 1079, 1092, 1094, 1162, 1228, 1254, 1295, 1324, 1366, 1389, 1400, 1401, 1417, 1430, 1484, 1484, 1487, 1488, 1493, 1494, 1511, 1512, 1526, 1731, 2956, 2990, 3022, 3024, 3030, 3039, 3051, 3095, 3098, 3099, 3102, 3104, 3114, 3128, 3152
Zero-point energy: 549.6 kJ/mol
Entropy at 298.15 K (vibrations below 60 cm^-1 counted as 60): 407.9 J/(mol K)
Rotational constants (GHz): 3.984, 1.018, 1.014

23
C/C=N/CC(C)(C)C C7H15N
C 1.278 -1.189 3.102
C 1.312 -0.915 1.636
N 0.798 0.129 1.133
C 0.887 0.285 -0.306
C -0.492 0.445 -0.957
C -0.282 0.610 -2.459
C -1.336 -0.799 -0.692
C -1.197 1.678 -0.399
H 0.754 -2.125 3.301
H 2.291 -1.299 3.491
H 0.777 -0.376 3.621
H 1.806 -1.662 1.000
H 1.468 1.189 -0.505
H 1.409 -0.563 -0.772
H -1.240 0.733 -2.967
H 0.216 -0.262 -2.885
H 0.327 1.489 -2.673
H -1.510 -0.932 0.375
H -2.304 -0.714 -1.187
H -0.839 -1.694 -1.071
H -1.334 1.591 0.677
H -2.174 1.800 -0.868
H -0.613 2.579 -0.595

CC(=O)N[C@H]1CCC[C@@H](/C=C\c2ccccc2)C1, C16H21NO:

Harmonic vibrations (cm^-1): 20, 33, 47, 57, 68, 80, 103, 134, 156, 203, 215, 266, 297, 303, 356, 377, 395, 402, 414, 445, 470, 482, 512, 543, 572, 625, 628, 660, 683, 712, 740, 784, 805, 831, 862, 866, 883, 928, 940, 947, 963, 978, 991, 996, 1008, 1009, 1017, 1048, 1050, 1060, 1084, 1090, 1102, 1118, 1143, 1162, 1169, 1172, 1201, 1213, 1233, 1255, 1263, 1285, 1298, 1301, 1328, 1333, 1341, 1356, 1370, 1384, 1388, 1392, 1403, 1416, 1444, 1479, 1480, 1488, 1491, 1494, 1496, 1509, 1532, 1545, 1622, 1649, 1692, 1737, 3004, 3010, 3011, 3029, 3036, 3047, 3056, 3074, 3077, 3083, 3099, 3123, 3138, 3150, 3151, 3172, 3183, 3193, 3203, 3210, 3650
Zero-point energy: 891.9 kJ/mol
Entropy at 298.15 K (vibrations below 60 cm^-1 counted as 60): 560.5 J/(mol K)
Rotational constants (GHz): 0.581, 0.241, 0.191

39
CC(=O)N[C@H]1CCC[C@@H](/C=C\c2ccccc2)C1 C16H21NO
C -0.756 -0.174 -4.931
C -0.591 -0.424 -3.452
O -1.547 -0.487 -2.696
N 0.686 -0.569 -3.014
C 0.988 -0.761 -1.608
C 2.376 -1.359 -1.444
C 2.695 -1.577 0.032
C 2.523 -0.298 0.845
C 1.123 0.296 0.667
C 0.977 1.555 1.463
C -0.044 1.906 2.257
C -1.288 1.158 2.509
C -1.833 1.178 3.798
C -3.004 0.492 4.092
C -3.666 -0.215 3.093
C -3.151 -0.223 1.802
C -1.974 0.459 1.510
C 0.863 0.540 -0.822
H -1.137 0.836 -5.070
H -1.500 -0.866 -5.317
H 0.171 -0.286 -5.490
H 1.441 -0.469 -3.667
H 0.244 -1.462 -1.222
H 3.112 -0.673 -1.878
H 2.442 -2.300 -1.993
H 2.027 -2.346 0.430
H 3.712 -1.958 0.140
H 2.709 -0.496 1.901
H 3.262 0.444 0.523
H 0.394 -0.437 1.024
H 1.817 2.242 1.402
H 0.054 2.832 2.813
H -1.323 1.731 4.576
H -3.401 0.512 5.097
H -4.582 -0.744 3.316
H -3.668 -0.748 1.011
H -1.613 0.469 0.492
H -0.128 0.962 -0.981
H 1.593 1.262 -1.206